## Calculated enthalpies of isomers (isolated molecules, 298.15 K)

### C11H17F4NO2 (±0.8 kcal/mol)

isomer: ΔH relative to the lowest isomer listed (kcal/mol)
CC(C)[C@]1(C(F)(F)F)CNC[C@@H](F)[C@]1(C)C(=O)O: 0.0
COC1([C@](CF)(CNC(C)=O)C(F)(F)F)CCC1: 25.8

### C7H6N2 (±0.19 kcal/mol)

C#C/C=C\C=N\CC#N: 0.0
C#C/C=C/C=N/CC#N: 0.1
C#C/C=C/C=N\CC#N: 3.0
C#C/C=C\C=N/CC#N: 3.4

### C12H14FNO (±0.2 kcal/mol)

CN(C)/C=C/C(=O)Cc1ccc(F)cc1: 0.0
CN(C)/C=C\C(=O)Cc1ccc(F)cc1: 4.7

### C6H5BrN2O2 (±0.2 kcal/mol)

N#CC[C@H]1C(=O)NC(=O)[C@@H]1Br: 0.0
N#CC[C@H]1C(=O)NC(=O)[C@H]1Br: 0.5

### C8H11N3O2S (±0.2 kcal/mol)

CN[C@H]1SO[C@@](N)(C#CCO)[C@@H]1C#N: 0.0
CN[C@H]1SO[C@](N)(C#CCO)[C@H]1C#N: 0.4
CN[C@H]1SO[C@](N)(C#CCO)[C@@H]1C#N: 1.5
CN[C@H]1SO[C@@](N)(C#CCO)[C@H]1C#N: 2.1

### C8H12F3NO2S (±0.7 kcal/mol)

FC(F)(F)O[C@]12N[C@H](S)CC[C@H]1CCO2: 0.0
C[C@H]1CO[C@H]2CS[C@@H](C(F)(F)F)O[C@@]12N: 13.0

### C5H8BrNO3 (±0.5 kcal/mol)

CC(=O)NC[C@H](Br)C(=O)O: 0.0
CC(=O)O[C@H](Br)CC(N)=O: 2.5
CC(=O)NCOC(=O)CBr: 9.1
COC(=O)CC(=O)NCBr: 9.9
NC(=O)CC(=O)C[C@H](O)Br: 10.2
O=C(O)N1CCO[C@H](Br)C1: 13.9
CC(=O)OCN(C=O)CBr: 14.9
CC(=O)CNC(=O)OCBr: 15.6
CC(=O)OCOC(=N)CBr: 24.7
CC(=O)[C@H](N)C(=O)OCBr: 25.5
CO/C(CBr)=N/CC(=O)O: 27.6
O=C(O)[C@H]1CN(Br)CCO1: 44.8

### C11H10N6 (±0.7 kcal/mol)

c1ccc2nc(CNc3ncc[nH]3)nnc2c1: 0.0
c1cc(CCc2nn[nH]n2)c2nccnc2c1: 1.5
c1ncc2ccc(CCn3ncnn3)cc2n1: 2.7
c1ccc(CCn2nc3cncnc3n2)nc1: 3.1
c1nnc(CCc2ccc3cnnnc3c2)[nH]1: 23.0